## Conformers, computed (isolated molecules, atoms numbered as in the SMILES, hydrogens last, ±0.1 kcal/mol)

### O=C(OCCF)OCC1CC1

conformer: shape, relative energy (kcal/mol)
- 1: O1-C2-O3-C4 0°; C2-O3-C4-C5 80°; O3-C4-C5-F6 67°; O1-C2-O7-C8 1°; C2-O7-C8-C9 78°, 0.00
- 2: O1-C2-O3-C4 1°; C2-O3-C4-C5 80°; O3-C4-C5-F6 68°; O1-C2-O7-C8 1°; C2-O7-C8-C9 -176°, 0.25
- 3: O1-C2-O3-C4 1°; C2-O3-C4-C5 180°; O3-C4-C5-F6 -70°; O1-C2-O7-C8 1°; C2-O7-C8-C9 79°, 0.29
- 4: O1-C2-O3-C4 0°; C2-O3-C4-C5 177°; O3-C4-C5-F6 -71°; O1-C2-O7-C8 0°; C2-O7-C8-C9 179°, 0.54
- 5: O1-C2-O3-C4 0°; C2-O3-C4-C5 83°; O3-C4-C5-F6 176°; O1-C2-O7-C8 1°; C2-O7-C8-C9 78°, 0.81

### CC(C)(C)NC(=O)N[N+](=O)[O-]

- 1: C1-C2-N5-C6 -180°; C2-N5-C6-O7 1°; N5-C6-N8-N9 -1°; C6-N8-N9-O10 2°; hydrogen bond N5-H···O10 1.91 Å, 0.00
- 2: C1-C2-N5-C6 -62°; C2-N5-C6-O7 0°; N5-C6-N8-N9 -169°; C6-N8-N9-O10 50°, 6.75